# Isomers, computed (isolated molecules, 298.15 K)

## C12H15NO2 (±0.7 kcal/mol)

isomer: enthalpy above the lowest of these (kcal/mol)
- COc1ccc([C@H](CC2CC2)N=O)cc1: 91.8
- C=CCC[C@H](N=O)c1ccc(OC)cc1: 85.4
- C=C(C)C[C@H](N=O)c1ccc(OC)cc1: 83.2
- COC[C@H](CO)Cc1ccc(C#N)cc1: 27.9
- N#Cc1ccc(C[C@H](CO)CCO)cc1: 19.3
- CC(=O)[C@H](CC=O)Cc1ccc(N)cc1: 9.8
- CC(=O)NC[C@H](C=O)c1ccc(C)cc1: 0.4
- CC(=O)N[C@H](C=O)Cc1ccc(C)cc1: 0.0

## C12H14OS (±0.2 kcal/mol)

- C=C[C@H](S/C=C/c1ccco1)C1CC1: 0.5
- C=C[C@H](S/C=C\c1ccco1)C1CC1: 0.0

## C14H25NO2Si (±0.3 kcal/mol)

- C=C[C@H]1CCC[C@@](O)([C@H](N)C#C[Si](C)(C)C)OC1: 2.3
- C=C[C@H]1CCC[C@@](O)([C@@H](N)C#C[Si](C)(C)C)OC1: 1.7
- C=C[C@H]1CCC[C@](O)([C@H](N)C#C[Si](C)(C)C)OC1: 1.3
- C=C[C@H]1CCC[C@](O)([C@@H](N)C#C[Si](C)(C)C)OC1: 0.0

## C8H18O2S (±0.5 kcal/mol)

- CC(C)C(C)(C)CS(C)(=O)=O: 2.2
- CC(C)CC(C)(C)S(C)(=O)=O: 0.0

## C17H32N2OS (±0.3 kcal/mol)

- C=C[C@]1(OC)CC[C@H](SC)CC[C@@H]2C[C@H](N)CC[C@@]21CN: 6.7
- C=C[C@]1(OC)CC[C@@H](SC)CC[C@H]2C[C@@H](N)CC[C@]21CN: 4.6
- C=C[C@]1(OC)CC[C@H](SC)CC[C@H]2C[C@@H](N)CC[C@@]21CN: 3.4
- C=C[C@]1(OC)CC[C@@H](SC)CC[C@H]2C[C@@H](N)CC[C@@]21CN: 0.0

## C12H18NOP (±0.2 kcal/mol)

- CO/C(Cc1ccccc1)=N\CP(C)C: 4.8
- CO/C(Cc1ccccc1)=N/CP(C)C: 0.0